Computed vibrations (gas phase, harmonic)

O[C@@H](Cc1ccccc1)[C@@H](O)C1CCC1, C13H18O2

Vibrational wavenumbers, cm⁻¹: 31, 32, 45, 78, 109, 120, 151, 194, 260, 268, 283, 316, 356, 380, 411, 419, 430, 460, 530, 602, 629, 646, 689, 713, 762, 789, 802, 840, 860, 863, 907, 929, 941, 959, 967, 989, 990, 1005, 1019, 1040, 1050, 1059, 1077, 1101, 1122, 1128, 1162, 1173, 1199, 1202, 1208, 1212, 1233, 1248, 1262, 1268, 1274, 1293, 1296, 1326, 1332, 1352, 1358, 1378, 1393, 1425, 1458, 1484, 1487, 1490, 1496, 1518, 1533, 1632, 1654, 3010, 3041, 3050, 3053, 3062, 3071, 3079, 3107, 3107, 3119, 3134, 3167, 3172, 3185, 3194, 3206, 3791, 3839
Zero-point energy: 754.1 kJ/mol
Entropy at 298.15 K (vibrations below 60 cm^-1 counted as 60): 503.5 J/(mol K)
Rotational constants (GHz): 0.882, 0.365, 0.322

C=Cc1ccc2nccc(Br)c2c1F, C11H7BrFN

Vibrational wavenumbers, cm⁻¹: 21, 54, 105, 137, 187, 221, 245, 282, 292, 337, 391, 466, 473, 499, 503, 568, 604, 630, 638, 725, 729, 761, 810, 840, 860, 913, 930, 971, 981, 986, 1025, 1048, 1067, 1115, 1184, 1233, 1246, 1278, 1325, 1341, 1377, 1388, 1451, 1457, 1491, 1538, 1600, 1617, 1660, 1685, 3160, 3172, 3199, 3204, 3218, 3221, 3250
Zero-point energy: 393.0 kJ/mol
Entropy at 298.15 K (vibrations below 60 cm^-1 counted as 60): 453.4 J/(mol K)
Rotational constants (GHz): 0.800, 0.412, 0.272

CP(C)CC[SiH3], C4H13PSi

Vibrational wavenumbers, cm⁻¹: 57, 80, 113, 153, 190, 202, 219, 251, 294, 303, 516, 600, 678, 719, 723, 732, 778, 824, 854, 897, 942, 950, 964, 965, 968, 1036, 1101, 1177, 1292, 1302, 1315, 1330, 1454, 1461, 1468, 1470, 1477, 1483, 2242, 2243, 2247, 3005, 3021, 3024, 3030, 3058, 3081, 3111, 3111, 3126, 3126
Zero-point energy: 411.3 kJ/mol
Entropy at 298.15 K (vibrations below 60 cm^-1 counted as 60): 410.4 J/(mol K)
Rotational constants (GHz): 4.903, 0.910, 0.840

OOC/C=C/c1ccc(C(F)(F)F)cc1, C10H9F3O2

Vibrational wavenumbers, cm⁻¹: 9, 29, 41, 61, 99, 128, 168, 200, 227, 252, 262, 350, 394, 402, 410, 417, 455, 499, 571, 585, 609, 644, 655, 750, 770, 822, 847, 853, 854, 880, 976, 990, 992, 998, 1035, 1043, 1092, 1118, 1134, 1178, 1204, 1208, 1234, 1270, 1311, 1329, 1342, 1356, 1359, 1373, 1386, 1446, 1479, 1558, 1623, 1666, 1706, 3048, 3105, 3145, 3158, 3184, 3196, 3210, 3215, 3763
Zero-point energy: 458.6 kJ/mol
Entropy at 298.15 K (vibrations below 60 cm^-1 counted as 60): 502.0 J/(mol K)
Rotational constants (GHz): 1.909, 0.193, 0.189

CC(C)C/C=N/CC(F)(F)F, C7H12F3N

Vibrational wavenumbers, cm⁻¹: 25, 48, 53, 90, 117, 209, 232, 255, 279, 303, 328, 374, 390, 424, 461, 537, 543, 610, 668, 817, 857, 894, 934, 953, 970, 982, 999, 1044, 1102, 1152, 1168, 1190, 1202, 1205, 1259, 1300, 1303, 1320, 1371, 1380, 1395, 1410, 1427, 1434, 1478, 1486, 1494, 1501, 1512, 1516, 1731, 2990, 3012, 3015, 3028, 3030, 3033, 3095, 3102, 3108, 3112, 3113, 3118
Zero-point energy: 493.4 kJ/mol
Entropy at 298.15 K (vibrations below 60 cm^-1 counted as 60): 458.0 J/(mol K)
Rotational constants (GHz): 2.505, 0.452, 0.422

NC[C@@H](CO)c1ccc(N)cc1, C9H14N2O

Vibrational wavenumbers, cm⁻¹: 36, 73, 135, 147, 186, 233, 270, 286, 292, 306, 353, 390, 416, 463, 474, 549, 634, 649, 680, 711, 737, 806, 830, 838, 856, 866, 903, 953, 963, 989, 998, 1035, 1059, 1093, 1109, 1132, 1146, 1182, 1203, 1219, 1252, 1291, 1304, 1335, 1355, 1358, 1371, 1400, 1426, 1469, 1500, 1512, 1524, 1558, 1629, 1649, 1656, 1674, 2983, 3000, 3023, 3066, 3069, 3157, 3170, 3178, 3204, 3494, 3565, 3586, 3607, 3667
Zero-point energy: 593.5 kJ/mol
Entropy at 298.15 K (vibrations below 60 cm^-1 counted as 60): 440.3 J/(mol K)
Rotational constants (GHz): 1.898, 0.540, 0.499